## Calculated conformers (isolated molecules, atoms numbered as in the SMILES, hydrogens last, ±0.1 kcal/mol)

### CC(=O)N/C(C[SiH3])=N/O

| conformer | shape | ΔE (kcal/mol) |
| --- | --- | --- |
| 1 | C1-C2-N4-C5 175°; C2-N4-C5-C6 19°; N4-C5-C6-Si7 -80°; C5-N8-O9-H19 178° | 0.00 |
| 2 | C1-C2-N4-C5 1°; C2-N4-C5-C6 174°; N4-C5-C6-Si7 -90°; C5-N8-O9-H19 179° | 2.70 |
| 3 | C1-C2-N4-C5 0°; C2-N4-C5-C6 -2°; N4-C5-C6-Si7 -93°; C5-N8-O9-H19 179° | 5.32 |

### CC(=O)N/C(Cc1ccc(C(F)(F)F)cc1)=N/O

| conformer | shape | ΔE (kcal/mol) |
| --- | --- | --- |
| 1 | C1-C2-N4-C5 -178°; C2-N4-C5-C6 27°; N4-C5-C6-C7 68°; C5-C6-C7-C8 -113°; C9-C10-C11-F12 -148° | 0.00 |
| 2 | C1-C2-N4-C5 179°; C2-N4-C5-C6 -23°; N4-C5-C6-C7 -71°; C5-C6-C7-C8 -67°; C9-C10-C11-F12 -165° | 0.02 |
| 3 | C1-C2-N4-C5 178°; C2-N4-C5-C6 -27°; N4-C5-C6-C7 -67°; C5-C6-C7-C8 -65°; C9-C10-C11-F12 -24° | 0.02 |
| 4 | C1-C2-N4-C5 180°; C2-N4-C5-C6 -25°; N4-C5-C6-C7 -69°; C5-C6-C7-C8 -65°; C9-C10-C11-F12 -73° | 0.03 |
| 5 | C1-C2-N4-C5 -175°; C2-N4-C5-C6 -26°; N4-C5-C6-C7 -71°; C5-C6-C7-C8 -67°; C9-C10-C11-F12 -79° | 0.08 |

### CC(=O)N/C(Cc1ccc(C)cc1)=N\O

| conformer | shape | ΔE (kcal/mol) |
| --- | --- | --- |
| 1 | C1-C2-N4-C5 176°; C2-N4-C5-C6 -21°; N4-C5-C6-C7 -66°; C5-C6-C7-C8 117°; C5-N14-O15-H29 180° | 0.00 |
| 2 | C1-C2-N4-C5 -179°; C2-N4-C5-C6 -20°; N4-C5-C6-C7 -67°; C5-C6-C7-C8 -59°; C5-N14-O15-H29 180° | 0.11 |
| 3 | C1-C2-N4-C5 -179°; C2-N4-C5-C6 -20°; N4-C5-C6-C7 -66°; C5-C6-C7-C8 -59°; C5-N14-O15-H29 179° | 0.16 |
| 4 | C1-C2-N4-C5 -179°; C2-N4-C5-C6 -22°; N4-C5-C6-C7 -67°; C5-C6-C7-C8 -65°; C5-N14-O15-H29 178° | 0.20 |
| 5 | C1-C2-N4-C5 -177°; C2-N4-C5-C6 -2°; N4-C5-C6-C7 -178°; C5-C6-C7-C8 -91°; C5-N14-O15-H29 179° | 2.50 |

### CC(=O)NC/C(=N/O)C(C)C

| conformer | shape | ΔE (kcal/mol) |
| --- | --- | --- |
| 1 | C1-C2-N4-C5 179°; C2-N4-C5-C6 -175°; N4-C5-C6-N7 -4°; C6-N7-O8-H18 178°; C5-C6-C9-C10 32° | 0.00 |
| 2 | C1-C2-N4-C5 -179°; C2-N4-C5-C6 -125°; N4-C5-C6-N7 -100°; C6-N7-O8-H18 180°; C5-C6-C9-C10 -37° | 0.87 |
| 3 | C1-C2-N4-C5 179°; C2-N4-C5-C6 -177°; N4-C5-C6-N7 0°; C6-N7-O8-H18 180°; C5-C6-C9-C10 -116° | 1.16 |